Isomers, calculated (gas phase, 298.15 K):

**C5H6F3NO3 (±0.02 eV)**

{"isomer": "NC(=O)/C=C\\[C@@H](O)OC(F)(F)F", "relative_enthalpy_ev": 0.555}
{"isomer": "NC(=O)[C@@H](O)C(=O)CC(F)(F)F", "relative_enthalpy_ev": 0.000}

**C7H11NO3 (±0.009 eV)**

{"isomer": "CC(=O)CC/C(=N\\O)[C@@H]1CO1", "relative_enthalpy_ev": 0.064}
{"isomer": "CC(=O)CC/C(=N/O)[C@@H]1CO1", "relative_enthalpy_ev": 0.000}

**C7H11N3O (±0.02 eV)**

{"isomer": "COc1ccc(N(C)C)nn1", "relative_enthalpy_ev": 2.711}
{"isomer": "c1n[nH]c2c1OCCCNC2", "relative_enthalpy_ev": 2.641}
{"isomer": "CN(C)N1C[C@@H](C#N)CC1=O", "relative_enthalpy_ev": 2.216}
{"isomer": "CC(=O)c1[nH]ncc1N(C)C", "relative_enthalpy_ev": 2.062}
{"isomer": "N#CCNC(=O)[C@@H](N)C1CC1", "relative_enthalpy_ev": 1.909}
{"isomer": "Cc1nnc(CCO)cc1N", "relative_enthalpy_ev": 1.755}
{"isomer": "CN(C)COc1ccncn1", "relative_enthalpy_ev": 1.722}
{"isomer": "CCOc1cncnc1CN", "relative_enthalpy_ev": 1.686}
{"isomer": "N#CN1CCC(C(N)=O)CC1", "relative_enthalpy_ev": 1.017}
{"isomer": "CN(C)c1ccc(C(N)=O)[nH]1", "relative_enthalpy_ev": 0.924}
{"isomer": "CC(=O)Nc1ccc(CN)[nH]1", "relative_enthalpy_ev": 0.771}
{"isomer": "CC(C)c1c[nH]c(C(N)=O)n1", "relative_enthalpy_ev": 0.000}

**C6H12N2O2S (±0.009 eV)**

{"isomer": "CN(C)[C@@](O)(C#N)C[S@@](C)=O", "relative_enthalpy_ev": 0.075}
{"isomer": "CN(C)[C@@](O)(C#N)C[S@](C)=O", "relative_enthalpy_ev": 0.000}

**C12H10FN (±0.03 eV)**

{"isomer": "CC#CC[C@@H](C#N)c1ccc(F)cc1", "relative_enthalpy_ev": 1.803}
{"isomer": "FCc1cccnc1-c1ccccc1", "relative_enthalpy_ev": 0.113}
{"isomer": "FCc1ncccc1-c1ccccc1", "relative_enthalpy_ev": 0.107}
{"isomer": "Fc1ccnc(Cc2ccccc2)c1", "relative_enthalpy_ev": 0.000}

**C16H15F2N3O3 (±0.015 eV)**

{"isomer": "CCO/C(=C/c1cnc(Cc2cccnc2)nc1C(=O)O)C(F)F", "relative_enthalpy_ev": 0.046}
{"isomer": "CCO/C(=C\\c1cnc(Cc2cccnc2)nc1C(=O)O)C(F)F", "relative_enthalpy_ev": 0.000}